Calculated positions (Å) and forces (kcal/mol/Å, ±0.2), a distorted molecule. Atoms in the order of the SMILES, hydrogens last

**C=C/C=N/[N+](=O)[O-]**

Energy above the relaxed shape: 7.9 kcal/mol

atom  x (Å)   y (Å)   z (Å)   Fx (kcal/mol/Å)  Fy (kcal/mol/Å)  Fz (kcal/mol/Å)
C1    0.853   -0.238  2.061   1.2              0.6              0.3
C2    -0.116  -0.484  1.175   -1.8             -0.5             -1.2
C3    -0.035  0.033   -0.176  3.8              0.9              1.3
N4    -0.988  -0.204  -0.998  5.6              3.1              -9.7
N5    -0.743  0.401   -2.297  75.0             7.5              -28.8
O6    0.517   0.497   -2.742  -104.3           -7.5             35.8
O7    -1.748  0.735   -2.876  21.8             -3.4             2.5
H8    1.718   0.354   1.791   -0.3             -0.2             0.0
H9    0.805   -0.621  3.069   -0.1             -0.1             0.1
H10   -0.988  -1.072  1.425   -0.1             -0.1             0.3
H11   0.838   0.609   -0.474  -0.8             -0.4             -0.6